**Computed enthalpies of isomers of C5H8F3N (gas phase, 298.15 K, machine-learned potential, ±0.8 kJ/mol)**

isomer	enthalpy above the lowest of these (kJ/mol)
CC/C=N\CC(F)(F)F	16.1
CC/C=N/CC(F)(F)F	0.0